# Electron affinities of radicals (calculated, isolated molecules, 298.15 K, from a machine-learned potential, ±0.019 eV)

radical: anion; electron affinity (eV)
[O]CCCCN=O: O=NCCCC[O-]; 2.200
O=NC[CH]C(=O)O: O=NC[CH-]C(=O)O; 2.240
[O]CCCN=O: O=NCCC[O-]; 2.333
O=NC([S])C[SiH3]: O=NC([S-])C[SiH3]; 2.974
[O]C(=O)CCN=O: O=NCCC(=O)[O-]; 3.760